Computed bond strengths (isolated molecules, 298.15 K, machine-learned potential, ±2 kJ/mol):

CC(C)(C)c1cocc1N:

bond: radicals formed; bond dissociation enthalpy (kJ/mol)
C-C: [CH3] + C[C](C)c1cocc1N; 326
N-H: CC(C)(C)c1cocc1[NH] + [H]; 357
C-H: [CH2]C(C)(C)c1cocc1N + [H]; 422
C-N: CC(C)(C)c1[c]coc1 + [NH2]; 442
C-C: C[C](C)C + Nc1[c]coc1; 446
C-H: CC(C)(C)c1[c]occ1N + [H]; 497
C-H: CC(C)(C)c1co[c]c1N + [H]; 501

CC(C)(C)c1cocc1S:

S-H: CC(C)(C)c1cocc1[S] + [H]; 321
C-C: [CH3] + C[C](C)c1cocc1S; 329
C-S: CC(C)(C)c1[c]coc1 + [SH]; 389
C-H: [CH2]C(C)(C)c1cocc1S + [H]; 431
C-C: C[C](C)C + Sc1[c]coc1; 451
C-H: CC(C)(C)c1[c]occ1S + [H]; 498
C-H: CC(C)(C)c1co[c]c1S + [H]; 503

CC(C)(C)c1cocc1[N+](=O)[O-]:

C-N: CC(C)(C)c1[c]coc1 + O=[N+][O-]; 315
C-C: [CH3] + C[C](C)c1cocc1[N+](=O)[O-]; 332
C-H: [CH2]C(C)(C)c1cocc1[N+](=O)[O-] + [H]; 430
C-C: C[C](C)C + O=[N+]([O-])c1[c]coc1; 453
C-H: CC(C)(C)c1[c]occ1[N+](=O)[O-] + [H]; 502
C-H: CC(C)(C)c1co[c]c1[N+](=O)[O-] + [H]; 509

CC(C)c1ccoc1:

C-C: [CH3] + C[CH]c1ccoc1; 327
C-H: C[C](C)c1ccoc1 + [H]; 364
C-H: [CH2]C(C)c1ccoc1 + [H]; 426
C-C: C[CH]C + [c]1ccoc1; 452
C-H: CC(C)c1c[c]oc1 + [H]; 499
C-H: CC(C)c1[c]coc1 + [H]; 500
C-H: CC(C)c1[c]occ1 + [H]; 502